**Vibrations, calculated (gas phase, harmonic)**

CP(C)/C=C\[C@@H](C=O)C1CCC1, C10H17OP

Vibrational wavenumbers, cm⁻¹: 13, 34, 61, 71, 102, 118, 142, 162, 199, 214, 218, 252, 277, 295, 351, 420, 467, 528, 598, 684, 700, 725, 727, 749, 788, 824, 832, 889, 892, 916, 929, 937, 962, 969, 985, 1006, 1016, 1062, 1087, 1119, 1180, 1202, 1218, 1244, 1258, 1258, 1270, 1279, 1289, 1314, 1315, 1329, 1385, 1397, 1420, 1466, 1467, 1476, 1481, 1483, 1490, 1517, 1651, 1773, 2918, 3024, 3024, 3027, 3045, 3052, 3067, 3068, 3098, 3112, 3113, 3114, 3125, 3127, 3129, 3130, 3137
Zero-point energy: 651 kJ/mol
Entropy at 298.15 K (vibrations below 60 cm^-1 counted as 60): 507.3 J/(mol K)
Rotational constants (GHz): 1.178, 0.466, 0.368

CP(C)/C=C/[C@@H](C=O)CF, C7H12FOP

Vibrational wavenumbers, cm⁻¹: 22, 62, 65, 82, 129, 146, 185, 197, 210, 243, 254, 275, 324, 346, 474, 513, 675, 689, 724, 799, 804, 829, 836, 893, 925, 934, 969, 1008, 1053, 1070, 1102, 1150, 1236, 1260, 1313, 1316, 1330, 1337, 1341, 1418, 1426, 1467, 1468, 1477, 1482, 1517, 1660, 1772, 2945, 3021, 3025, 3028, 3078, 3087, 3113, 3114, 3130, 3132, 3139, 3167
Zero-point energy: 465 kJ/mol
Entropy at 298.15 K (vibrations below 60 cm^-1 counted as 60): 473.2 J/(mol K)
Rotational constants (GHz): 1.670, 0.534, 0.463